## Electron affinities of radicals (computed, isolated molecules, 298.15 K, ±0.6 kcal/mol)

radical: anion; electron affinity (kcal/mol)
CC(C)[CH]C(=O)Cc1ccc(C(F)(F)F)cc1: CC(C)[CH-]C(=O)Cc1ccc(C(F)(F)F)cc1; 51.1
CC(C)CC(=O)[CH]c1ccc(C(F)(F)F)cc1: CC(C)CC(=O)[CH-]c1ccc(C(F)(F)F)cc1; 59.3